Computed bonds broken and formed (isolated molecules, 298.15 K, bond dissociation enthalpies in kcal/mol, ±0.5 kcal/mol)

COCOC(=O)CC(C)=O + methane (C) → ethane (CC) + CC(=O)CC(=O)OCO; broken C-O in COCOC(=O)CC(C)=O 83.5, C-H in methane (C) 104.7; formed C-C in ethane (CC) 90.0, O-H in CC(=O)CC(=O)OCO 107.5; ΔH 188.2 - 197.5 = -9.3 kcal/mol